Enthalpies of homolysis of NC(=O)ON=Cn1ncnn1 (calculated, isolated molecules, 298.15 K, machine-learned potential, ±2 kJ/mol):

bond  radicals formed              enthalpy of homolysis (kJ/mol)
C-N   [NH2] + O=[C]ON=Cn1ncnn1     440.1
C-O   N[C]=O + [O]N=Cn1ncnn1       311.4
N-O   NC([O])=O + [N]=Cn1ncnn1     222.8
C-N   [CH]=NOC(N)=O + C1=N[N]N=N1  438.7
N-H   [NH]C(=O)ON=Cn1ncnn1 + [H]   482.2
C-H   NC(=O)ON=[C]n1ncnn1 + [H]    470.6
C-H   NC(=O)ON=Cn1n[c]nn1 + [H]    510.7